Tautomers, computed (gas phase, 298.15 K, ±1.5 to 3 kJ/mol)

{"tautomer_a": "CN(C)c1nn[nH]n1", "tautomer_b": "CN(C)c1nnn[nH]1", "delta_h_a_to_b_kj_per_mol": 9.6, "delta_g_a_to_b_kj_per_mol": 8.7}
{"tautomer_a": "CN(C)c1nsc(OC(=N)O)n1", "tautomer_b": "CN(C)c1nsc(OC(N)=O)n1", "delta_h_a_to_b_kj_per_mol": -83.6, "delta_g_a_to_b_kj_per_mol": -86.2}
{"tautomer_a": "CN(C)c1sc(=S)[nH]c1C(N)=O", "tautomer_b": "CN(C)c1sc(S)nc1C(N)=O", "delta_h_a_to_b_kj_per_mol": 23.4, "delta_g_a_to_b_kj_per_mol": 19.4}
{"tautomer_a": "CN(C)c1sc(=S)[nH]c1C(=N)O", "tautomer_b": "CN(C)c1sc(S)nc1C(N)=O", "delta_h_a_to_b_kj_per_mol": -22.2, "delta_g_a_to_b_kj_per_mol": -28.7}
{"tautomer_a": "CN(C)c1sc(S)nc1C(=N)O", "tautomer_b": "CN(C)c1sc(S)nc1C(N)=O", "delta_h_a_to_b_kj_per_mol": -56.6, "delta_g_a_to_b_kj_per_mol": -60.7}
{"tautomer_a": "CN(C1CCCO1)C1NCCCC1SCC(=N)O", "tautomer_b": "CN(C1CCCO1)C1NCCCC1SCC(N)=O", "delta_h_a_to_b_kj_per_mol": -68.2, "delta_g_a_to_b_kj_per_mol": -70.3}
{"tautomer_a": "CN(C1CCCO1)C1NCCCC1SC=C(N)O", "tautomer_b": "CN(C1CCCO1)C1NCCCC1SCC(N)=O", "delta_h_a_to_b_kj_per_mol": -86.5, "delta_g_a_to_b_kj_per_mol": -87.5}
{"tautomer_a": "CN(CN=O)COc1cc(=N)c2nc[nH]c2[nH]1", "tautomer_b": "CN(C=NO)COc1cc(N)c2[nH]cnc2n1", "delta_h_a_to_b_kj_per_mol": -184.9, "delta_g_a_to_b_kj_per_mol": -181.2}
{"tautomer_a": "CN(C=NO)COc1cc(=N)c2[nH]cnc2[nH]1", "tautomer_b": "CN(C=NO)COc1cc(N)c2[nH]cnc2n1", "delta_h_a_to_b_kj_per_mol": -55.7, "delta_g_a_to_b_kj_per_mol": -54.5}
{"tautomer_a": "CN(C=NO)COc1cc(N)c2nc[nH]c2n1", "tautomer_b": "CN(C=NO)COc1cc(N)c2[nH]cnc2n1", "delta_h_a_to_b_kj_per_mol": 29.5, "delta_g_a_to_b_kj_per_mol": 28.5}
{"tautomer_a": "CN(CN=O)COc1cc(N)c2ncnc-2[nH]1", "tautomer_b": "CN(C=NO)COc1cc(N)c2[nH]cnc2n1", "delta_h_a_to_b_kj_per_mol": -118.6, "delta_g_a_to_b_kj_per_mol": -117.2}
{"tautomer_a": "CN(CB(O)OC(C)(C)C)c1nn[nH]n1", "tautomer_b": "CN(CB(O)OC(C)(C)C)c1nnn[nH]1", "delta_h_a_to_b_kj_per_mol": 1.9, "delta_g_a_to_b_kj_per_mol": 1.6}
{"tautomer_a": "CN(CC#N)C1(C(O)=Nc2ccsn2)NCCCN1", "tautomer_b": "CN(CC#N)C1(C(=O)Nc2ccsn2)NCCCN1", "delta_h_a_to_b_kj_per_mol": -31.9, "delta_g_a_to_b_kj_per_mol": -31.4}
{"tautomer_a": "CN(CC#N)C1(C(=O)N=c2ccs[nH]2)NCCCN1", "tautomer_b": "CN(CC#N)C1(C(=O)Nc2ccsn2)NCCCN1", "delta_h_a_to_b_kj_per_mol": -75.5, "delta_g_a_to_b_kj_per_mol": -75.4}